## Calculated proton affinities (gas phase, 298.15 K, ±2 kJ/mol)

### C=C(C)CC(OC(C)=O)C1CO1

ion formed: atom, proton affinity (kJ/mol)
C=C(C)CC(OC(C)=[OH+])C1CO1: O, 873
C=C(C)CC([OH+]C(C)=O)C1CO1: O, 794

### C=C(C)CC(OC(C)=O)c1ccco1

C=C(C)CC([OH+]C(C)=O)c1ccco1: O, 798

### C=CC(CC(=O)OC)OC(C)=O

C=CC(CC(=[OH+])OC)OC(C)=O: O, 895
C=CC(CC(=O)OC)OC(C)=[OH+]: O, 887

### C=CC(CC(C)=O)OC(C)=O

C=CC(CC(C)=[OH+])OC(C)=O: O, 893
C=CC(CC(C)=O)OC(C)=[OH+]: O, 884